Relaxed molecules, calculated positions (Å). Atoms in the order of the SMILES, hydrogens last

CS(=O)(=O)[C@H]1CC[C@@H]1Cl:

atom x y z
C1 0.586 -1.780 -1.698
S2 1.300 -0.482 -0.740
O3 1.408 0.682 -1.576
O4 2.460 -0.990 -0.068
C5 0.067 -0.144 0.484
C6 0.355 1.066 1.403
C7 -1.151 1.415 1.315
C8 -1.206 0.580 0.030
Cl9 -2.643 -0.410 -0.283
H10 0.452 -2.653 -1.066
H11 1.297 -1.991 -2.493
H12 -0.360 -1.441 -2.111
H13 -0.141 -1.057 1.040
H14 0.768 0.839 2.379
H15 0.975 1.800 0.894
H16 -1.437 2.460 1.235
H17 -1.717 0.933 2.110
H18 -1.014 1.178 -0.857

Double bonds: S2=O3, S2=O4

Angles: C1–S2–O3 108°, C1–S2–O4 109°, C1–S2–C5 104°, O3–S2–O4 120°, O3–S2–C5 107°, O4–S2–C5 108°, S2–C5–C6 116°, S2–C5–C8 118°, C6–C5–C8 88°, C5–C6–C7 88°, C6–C7–C8 88°, C5–C8–C7 89°, C5–C8–Cl9 117°, C7–C8–Cl9 119°

CCC(=O)[C@H](O)CC(=O)O:

atom x y z
C1 -2.001 1.904 0.534
C2 -1.104 0.690 0.369
C3 0.360 1.034 0.424
O4 0.762 2.178 0.477
C5 1.386 -0.097 0.428
O6 2.678 0.445 0.415
C7 1.234 -1.037 -0.765
C8 0.184 -2.096 -0.577
O9 -0.291 -2.439 0.474
O10 -0.162 -2.663 -1.749
H11 -3.047 1.610 0.487
H12 -1.810 2.636 -0.247
H13 -1.821 2.391 1.489
H14 -1.290 0.200 -0.592
H15 -1.301 -0.074 1.123
H16 1.222 -0.677 1.342
H17 2.558 1.403 0.488
H18 1.053 -0.497 -1.694
H19 2.186 -1.554 -0.888
H20 -0.797 -3.359 -1.537

Double bonds: C3=O4, C8=O9

Angles: C1–C2–C3 113°, C2–C3–O4 123°, C2–C3–C5 119°, O4–C3–C5 118°, C3–C5–O6 109°, C3–C5–C7 113°, O6–C5–C7 109°, C5–C7–C8 114°, C7–C8–O9 126°, C7–C8–O10 112°, O9–C8–O10 123°

Cc1ccc(-c2cc(=O)[nH]c(=O)[nH]2)cc1:

atom x y z
C1 3.614 2.232 -1.040
C2 2.397 1.433 -0.674
C3 2.241 0.901 0.605
C4 1.103 0.187 0.952
C5 0.084 -0.012 0.020
C6 -1.121 -0.773 0.389
C7 -1.114 -1.845 1.210
C8 -2.348 -2.543 1.524
O9 -2.451 -3.508 2.252
N10 -3.477 -2.014 0.892
C11 -3.535 -0.920 0.061
O12 -4.560 -0.494 -0.423
N13 -2.305 -0.341 -0.173
C14 0.234 0.515 -1.265
C15 1.378 1.225 -1.604
H16 3.954 1.989 -2.045
H17 3.396 3.299 -1.014
H18 4.431 2.041 -0.347
H19 3.018 1.054 1.342
H20 0.992 -0.199 1.955
H21 -0.199 -2.233 1.624
H22 -4.358 -2.465 1.086
H23 -2.330 0.513 -0.703
H24 -0.527 0.344 -2.015
H25 1.483 1.614 -2.607

Double bonds: C8=O9, C11=O12
Aromatic bonds: C2:C3, C2:C15, C3:C4, C4:C5, C5:C14, C6:C7, C6:N13, C7:C8, C8:N10, N10:C11, C11:N13, C14:C15

Angles: C1–C2–C3 121°, C1–C2–C15 121°, C3–C2–C15 118°, C2–C3–C4 121°, C3–C4–C5 120°, C4–C5–C6 120°, C4–C5–C14 119°, C6–C5–C14 121°, C5–C6–C7 124°, C5–C6–N13 116°, C7–C6–N13 120°, C6–C7–C8 121°, C7–C8–O9 126°, C7–C8–N10 114°, O9–C8–N10 120°, C8–N10–C11 127°, N10–C11–O12 124°, N10–C11–N13 114°, O12–C11–N13 123°, C6–N13–C11 124°, C5–C14–C15 120°, C2–C15–C14 121°